# Bond strengths of C=CCN=CCC(=O)OC (computed, isolated molecules, 298.15 K, ±2 kJ/mol)

{"bond": "C-N", "radicals_formed": "allyl radical, [CH2]C=C + COC(=O)CC=[N]", "bond_dissociation_enthalpy_kj_per_mol": 255}
{"bond": "C-H", "radicals_formed": "C=C[CH]N=CCC(=O)OC + hydrogen atom, [H]", "bond_dissociation_enthalpy_kj_per_mol": 324}
{"bond": "C-C", "radicals_formed": "[CH2]C=NCC=C + CO[C]=O", "bond_dissociation_enthalpy_kj_per_mol": 343}
{"bond": "C-C", "radicals_formed": "[CH]=NCC=C + [CH2]C(=O)OC", "bond_dissociation_enthalpy_kj_per_mol": 359}
{"bond": "C-H", "radicals_formed": "C=CCN=C[CH]C(=O)OC + hydrogen atom, [H]", "bond_dissociation_enthalpy_kj_per_mol": 360}
{"bond": "C-O", "radicals_formed": "C=CCN=CCC([O])=O + methyl radical, [CH3]", "bond_dissociation_enthalpy_kj_per_mol": 370}
{"bond": "C-C", "radicals_formed": "vinyl radical, [CH]=C + [CH2]N=CCC(=O)OC", "bond_dissociation_enthalpy_kj_per_mol": 371}
{"bond": "C-H", "radicals_formed": "C=CCN=[C]CC(=O)OC + hydrogen atom, [H]", "bond_dissociation_enthalpy_kj_per_mol": 414}
{"bond": "C-H", "radicals_formed": "[CH2]OC(=O)CC=NCC=C + hydrogen atom, [H]", "bond_dissociation_enthalpy_kj_per_mol": 417}
{"bond": "C-O", "radicals_formed": "C=CCN=CC[C]=O + methoxy radical, C[O]", "bond_dissociation_enthalpy_kj_per_mol": 420}
{"bond": "C-H", "radicals_formed": "C=[C]CN=CCC(=O)OC + hydrogen atom, [H]", "bond_dissociation_enthalpy_kj_per_mol": 456}
{"bond": "C-H", "radicals_formed": "[CH]=CCN=CCC(=O)OC + hydrogen atom, [H]", "bond_dissociation_enthalpy_kj_per_mol": 467}